# Bonds broken and formed, computed (gas phase, 298.15 K, bond dissociation enthalpies in kcal/mol, from a machine-learned potential, ±0.6 kcal/mol)

COC(=O)CC=CC(=O)C[N+](=O)[O-] + [H][H] (hydrogen) -> O=CCC=CC(=O)C[N+](=O)[O-] + CO (methanol): ΔH 10.6 kcal/mol
  broken: C-O in COC(=O)CC=CC(=O)C[N+](=O)[O-] 101.0, H-H in [H][H] (hydrogen) 104.1
  formed: C-H in O=CCC=CC(=O)C[N+](=O)[O-] 89.8, O-H in CO (methanol) 104.7